# Reaction enthalpies from bond strengths (calculated, gas phase, 298.15 K, bond dissociation enthalpies in kJ/mol, from a machine-learned potential, ±2 kJ/mol)

NC(=O)NCC(=O)O + hydrogen peroxide, OO -> water, O + O=C(O)CNC(=O)NO: ΔH -114.1 kJ/mol
  broken: H-N in NC(=O)NCC(=O)O 453.3, O-O in hydrogen peroxide, OO 209.5
  formed: H-O in water, O 496.4, N-O in O=C(O)CNC(=O)NO 280.5

NC(=O)NCCO + chlorine, ClCl -> OCCl + NC(=O)NCCl: ΔH -91.9 kJ/mol
  broken: C-C in NC(=O)NCCO 345.5, Cl-Cl in chlorine, ClCl 242.0
  formed: C-Cl in OCCl 348.1, C-Cl in NC(=O)NCCl 331.3

NC(=O)NCO + ammonia, N -> NNCO + formamide, NC=O: ΔH 186.2 kJ/mol
  broken: N-C in NC(=O)NCO 403.7, N-H in ammonia, N 448.6
  formed: N-N in NNCO 273.5, C-H in formamide, NC=O 392.6